**Vibrations of C=CCCBr, C4H7Br (calculated, gas phase, harmonic)**

Harmonic vibrations (cm^-1): 84, 96, 197, 283, 433, 602, 705, 769, 940, 944, 970, 1021, 1066, 1089, 1216, 1238, 1308, 1325, 1346, 1460, 1487, 1498, 1693, 3048, 3098, 3099, 3143, 3150, 3166, 3240
Zero-point energy: 261 kJ/mol
Entropy at 298.15 K (vibrations below 60 cm^-1 counted as 60): 341.0 J/(mol K)
Rotational constants (GHz): 18.303, 0.998, 0.988